**Dissociation curves of Clc1ccccc1 and C=CC=O, C···C, calculated (isolated molecules, molecules kept rigid in the shapes that they have in contact, zero with the same shapes far apart, ±0.4 kJ/mol)**

distance (Å),interaction energy (kJ/mol)
2.79,-8
2.99,-15
3.19,-17
3.39,-16
3.59,-14
3.89,-11
4.19,-8
4.69,-5
5.19,-3
6.19,-2
7.19,-1
9.19,0